Calculated bonds broken and formed (gas phase, 298.15 K, bond dissociation enthalpies in kJ/mol, machine-learned potential, ±2 kJ/mol)

NCNc1cccc(N)c1 + ClCl → Nc1cccc(NCCl)c1 + NCl
Broken: C-N in NCNc1cccc(N)c1 335.1, Cl-Cl in ClCl 242.0
Formed: C-Cl in Nc1cccc(NCCl)c1 329.6, N-Cl in NCl 256.4
ΔH = 577.1 - 586.0 = -8.9 kJ/mol